Distorted molecules, calculated positions (Å), displacements from the relaxed shape (Å), forces (eV/Å, ±0.009) and work on the way back, half of force times distance (eV). Atoms in the order of the SMILES, hydrogens last

C#CCC[C@@H](N=O)[N+](=O)[O-]:

atom x y z dx dy dz Fx Fy Fz work
C1 -2.180 1.608 1.230 -0.131 -0.090 0.091 1.682 0.674 -1.628 0.215
C2 -1.692 0.649 0.561 0.054 0.032 -0.138 -2.614 3.093 3.459 0.260
C3 -1.324 -0.705 0.220 -0.001 -0.030 0.055 2.348 2.789 -0.837 0.066
C4 0.174 -0.895 0.467 0.007 0.041 0.076 -0.092 -5.029 -1.492 0.160
C5 0.998 0.107 -0.218 -0.046 -0.026 0.000 2.808 1.649 0.677 0.086
N6 2.554 -0.224 -0.097 0.057 -0.025 -0.117 -1.237 1.093 6.973 0.457
O7 2.756 -0.090 1.200 -0.040 -0.056 0.030 0.224 -0.765 -5.292 0.062
N8 0.981 0.128 -1.659 0.057 -0.073 0.047 -1.918 4.298 -2.387 0.268
O9 1.150 1.215 -2.276 0.029 -0.076 -0.061 0.601 -0.777 1.857 0.018
O10 0.653 -0.835 -2.253 -0.034 0.001 0.051 -0.350 -3.474 -0.871 0.018
H11 -2.305 2.746 1.535 0.032 0.101 0.013 0.129 -3.254 -0.777 0.167
H12 -1.952 -1.425 0.522 -0.058 0.047 -0.123 -1.919 -2.549 2.852 0.180
H13 -1.639 -0.830 -0.763 -0.087 -0.106 0.137 0.647 0.076 -2.675 0.215
H14 0.443 -2.064 -0.051 0.003 -0.160 -0.025 -0.498 3.386 1.761 0.294
H15 0.442 -0.886 1.539 0.054 0.053 0.081 -0.208 -0.061 -0.614 0.032
H16 0.828 1.139 0.226 -0.013 0.007 0.068 0.399 -1.150 -1.006 0.041

Sum of the work: 2.539 eV. Energy above the relaxed shape: 2.659 eV

O=C(CC(=O)[C@@H]1CO1)OC(F)(F)F:

atom x y z dx dy dz Fx Fy Fz work
O1 0.246 0.034 -1.620 0.018 0.006 -0.034 1.951 -1.639 3.184 0.041
C2 0.687 -0.574 -0.603 0.103 -0.018 0.006 -5.745 1.095 -3.699 0.317
C3 -0.298 -1.461 0.205 -0.045 0.028 -0.011 2.157 -0.778 -0.745 0.055
C4 -1.712 -0.919 0.330 -0.033 0.080 -0.068 -1.785 -5.266 -0.710 0.157
O5 -2.709 -1.714 0.095 -0.075 -0.027 -0.039 3.713 3.833 0.929 0.209
C6 -1.771 0.360 1.000 0.087 0.013 -0.035 -4.295 -1.550 3.451 0.257
C7 -1.578 1.554 0.327 0.028 -0.035 0.030 -1.198 4.298 -2.428 0.128
O8 -0.631 1.130 1.214 0.035 0.035 -0.043 2.073 -0.825 1.218 0.004
O9 1.901 -0.531 -0.149 0.032 -0.019 -0.034 0.057 -0.227 2.274 0.036
C10 2.773 0.299 -0.734 -0.009 0.020 0.031 1.477 -2.319 -2.321 0.066
F11 2.486 1.520 -0.845 0.072 -0.027 -0.061 -1.327 2.371 0.044 0.081
F12 3.866 0.205 -0.038 -0.047 0.031 0.056 1.143 -0.294 0.301 0.023
F13 2.935 -0.220 -1.979 -0.053 -0.095 0.028 0.858 0.602 0.309 0.047
H14 -0.240 -2.504 -0.169 0.051 -0.050 0.117 -0.560 0.711 -0.516 0.062
H15 0.221 -1.630 1.145 0.017 -0.018 -0.052 -0.559 0.541 0.750 0.029
H16 -2.580 0.370 1.857 0.004 0.009 0.018 1.739 -0.085 -1.616 0.011
H17 -1.296 1.568 -0.709 -0.019 0.030 0.022 0.160 -0.131 -0.307 0.007
H18 -2.144 2.439 0.643 -0.006 -0.039 0.040 0.141 -0.337 -0.118 -0.004

Sum of the work: 1.528 eV. Energy above the relaxed shape: 1.549 eV

C=CCOC/C=C\c1ccc(C)cc1:

atom x y z dx dy dz Fx Fy Fz work
C1 1.945 0.359 1.049 -0.065 0.065 -0.050 -1.008 -1.930 -0.979 0.005
C2 2.177 1.663 0.705 -0.103 0.099 -0.089 3.063 -1.266 7.244 0.543
C3 2.047 2.363 -0.495 0.000 0.201 0.063 3.166 -4.907 -6.350 0.693
O4 1.158 3.281 -0.533 0.048 0.049 -0.026 -6.854 3.403 0.600 0.089
C5 -0.263 2.755 -0.262 -0.040 -0.009 0.064 -1.061 2.647 -3.406 0.100
C6 -0.855 2.239 -1.634 -0.089 0.000 -0.014 -0.681 -1.371 -0.647 -0.035
C7 -1.439 0.878 -1.894 -0.339 -0.095 0.007 4.470 7.299 10.187 1.069
C8 -0.922 -0.177 -1.025 0.150 -0.002 -0.047 -8.668 10.245 5.670 0.794
C9 -0.548 -1.252 -1.469 -0.056 0.122 -0.065 4.119 -13.730 -4.434 0.809
C10 -0.477 -2.498 -0.668 -0.075 -0.031 -0.114 -0.274 3.951 4.525 0.309
C11 -0.818 -2.373 0.814 0.089 0.036 0.068 0.222 2.192 -8.860 0.252
C12 -0.701 -3.518 1.572 0.123 0.085 -0.083 -5.605 -4.226 3.095 0.653
C13 -1.547 -1.225 1.090 -0.035 0.001 -0.070 0.592 1.996 0.191 0.016
C14 -1.677 -0.011 0.316 -0.078 0.115 0.003 5.947 -9.904 -2.671 0.805
H15 1.511 -0.419 0.147 -0.084 -0.035 -0.215 1.215 2.240 2.720 0.383
H16 2.059 -0.147 2.160 -0.134 -0.048 0.072 -0.141 1.705 -3.120 0.144
H17 2.712 2.319 1.637 0.039 0.084 0.087 -1.714 -1.572 -2.353 0.202
H18 2.948 2.837 -1.028 -0.017 0.233 -0.084 -0.636 -1.013 1.408 0.172
H19 1.803 1.328 -1.325 0.089 -0.062 -0.066 0.349 2.574 1.518 0.114
H20 -1.016 3.624 0.009 -0.220 -0.006 0.004 2.182 -1.361 -0.088 0.236
H21 -0.266 1.994 0.448 -0.015 -0.017 -0.014 0.296 -1.011 1.337 0.003
H22 -0.755 3.074 -2.481 0.049 0.108 -0.057 -0.616 -2.096 1.788 0.179
H23 -1.329 0.765 -2.778 0.048 0.025 0.146 -0.061 -1.880 -11.336 0.852
H24 -0.321 -1.588 -2.577 -0.229 -0.148 -0.169 -0.362 1.767 1.953 0.254
H25 0.126 -3.340 -0.814 0.058 0.037 0.090 0.533 -1.169 -1.361 0.067
H26 0.122 -4.084 1.708 -0.033 -0.010 0.114 3.154 -1.564 -0.875 0.094
H27 -1.658 -4.367 1.409 -0.090 -0.016 0.026 2.608 2.143 -0.251 0.138
H28 -0.948 -3.394 2.601 0.053 -0.075 -0.090 -0.322 0.948 1.164 0.096
H29 -1.802 -1.300 2.104 0.123 -0.139 -0.055 -1.265 0.835 1.484 0.177
H30 -2.104 0.718 0.773 -0.008 -0.055 0.120 -2.648 5.055 1.850 0.017

Sum of the work: 9.231 eV. Energy above the relaxed shape: 9.998 eV

C#CC/C=C\C(=C)c1ccc(OC)cc1:

atom x y z dx dy dz Fx Fy Fz work
C1 0.739 -3.525 -0.859 -0.022 0.006 -0.024 -0.178 -0.476 -0.724 -0.009
C2 0.910 -2.839 0.102 0.009 -0.018 -0.028 0.353 0.924 1.851 0.033
C3 1.157 -1.994 1.327 0.049 -0.035 0.032 -3.526 1.690 -4.355 0.186
C4 2.400 -1.311 1.187 -0.043 -0.044 -0.056 5.608 4.362 0.904 0.242
C5 2.737 0.132 1.199 0.039 0.084 0.004 -3.797 -6.800 -0.225 0.360
C6 1.802 1.203 1.159 0.039 0.019 0.028 -2.450 -4.231 -2.761 0.127
C7 2.110 2.350 1.556 -0.043 -0.018 -0.078 3.044 4.339 2.852 0.216
C8 0.496 1.052 0.491 0.056 0.003 0.014 -0.038 1.213 2.223 -0.016
C9 -0.614 1.629 1.071 0.089 -0.010 0.037 -3.657 -0.767 -2.789 0.210
C10 -1.913 1.526 0.364 0.020 -0.015 -0.048 -0.016 3.163 5.632 0.159
C11 -2.101 0.865 -0.777 -0.046 0.020 0.016 1.773 -1.343 -1.713 0.068
O12 -3.323 0.775 -1.264 -0.018 -0.019 0.060 -1.664 -0.971 -1.845 0.031
C13 -3.485 -0.017 -2.500 -0.021 -0.066 0.014 1.275 4.674 -0.968 0.174
C14 -0.966 0.304 -1.357 -0.034 0.051 0.006 1.848 0.120 0.914 0.026
C15 0.318 0.488 -0.694 0.018 0.128 0.030 -0.833 -3.782 -5.454 0.331
H16 0.552 -4.124 -1.703 -0.079 0.037 -0.023 -0.022 -0.211 -0.315 -0.001
H17 1.062 -2.583 2.138 -0.016 -0.001 -0.053 0.012 -1.948 2.901 0.076
H18 0.278 -1.269 1.326 -0.011 -0.021 -0.044 1.073 -0.768 0.259 0.004
H19 3.350 -1.988 1.272 0.055 -0.053 -0.011 -1.799 1.286 -0.352 0.082
H20 3.724 0.338 1.217 -0.019 0.003 -0.027 3.087 0.667 0.113 0.030
H21 3.073 2.416 2.029 -0.046 -0.064 -0.077 0.394 0.553 0.185 0.034
H22 1.508 3.204 1.594 -0.007 -0.035 0.017 -0.874 0.971 -0.279 0.016
H23 -0.557 2.115 1.990 0.065 -0.043 0.011 -0.075 0.717 1.338 0.010
H24 -2.890 2.007 0.852 -0.071 0.025 0.005 2.381 -1.043 -0.956 0.100
H25 -2.830 0.461 -3.377 0.043 -0.012 -0.049 -1.407 -0.736 1.816 0.070
H26 -3.116 -0.965 -2.386 0.063 0.029 -0.019 0.338 -2.522 0.519 0.031
H27 -4.524 0.121 -2.738 -0.007 0.014 0.027 -0.219 -0.486 -0.091 0.004
H28 -1.032 -0.339 -2.230 -0.034 -0.042 0.059 0.271 0.358 0.131 0.008
H29 1.140 -0.066 -1.268 -0.023 0.050 -0.100 -0.900 1.048 1.189 0.023

Sum of the work: 2.624 eV. Energy above the relaxed shape: 2.688 eV